Computed positions (Å) and forces (eV/Å, ±0.009), distorted molecules. Atoms in the order of the SMILES, hydrogens last

[O-]/[O+]=C\Br

Energy above the relaxed shape: 0.504 eV

Positions:
O1 1.044 1.455 0.026
O2 -0.215 0.884 -0.166
C3 -0.441 -0.252 -0.079
Br4 0.921 -1.416 0.509
H5 -1.389 -0.574 -0.186

Forces:
O1 -0.476 -0.469 0.020
O2 1.253 7.377 -0.964
C3 2.744 -5.659 1.737
Br4 -0.543 0.023 -0.313
H5 -2.978 -1.271 -0.480

CC#C/C=C/[C@H]1C[C@H]1[SiH3]

Energy above the relaxed shape: 1.288 eV

Positions:
C1 1.064 -2.357 -3.786
C2 0.894 -1.826 -2.477
C3 0.755 -1.439 -1.312
C4 0.404 -0.966 -0.048
C5 -0.672 -0.573 0.440
C6 -1.016 -0.028 1.789
C7 0.148 0.514 2.719
C8 -0.896 1.473 2.036
Si9 -0.429 2.654 0.689
H10 2.063 -2.736 -3.918
H11 0.399 -3.168 -4.066
H12 0.921 -1.597 -4.523
H13 1.366 -0.890 0.639
H14 -1.611 -0.624 -0.212
H15 -1.764 -0.499 2.386
H16 0.027 0.433 3.716
H17 1.148 0.587 2.226
H18 -1.706 1.909 2.793
H19 -0.162 4.020 1.344
H20 0.770 2.252 0.048
H21 -1.522 2.838 -0.331

Forces:
C1 0.387 -0.557 -0.995
C2 -0.579 0.775 3.397
C3 -0.488 -0.998 -3.510
C4 8.524 -1.142 0.703
C5 -8.234 1.724 1.417
C6 2.647 0.998 1.049
C7 -0.774 1.095 -5.475
C8 -1.416 0.048 1.923
Si9 -0.928 1.416 0.764
H10 0.464 -0.125 -0.039
H11 -0.290 -0.079 0.403
H12 -0.075 0.608 -0.525
H13 -1.924 -0.192 -1.122
H14 1.287 0.025 0.694
H15 -0.570 -0.459 -0.209
H16 0.016 -0.493 2.942
H17 -0.892 -0.300 0.934
H18 1.760 -1.001 -1.695
H19 -0.207 -0.811 -0.430
H20 0.953 -0.398 -0.581
H21 0.339 -0.135 0.355

CN(/C=C\C#N)CC(N)=O

Energy above the relaxed shape: 2.421 eV

Positions:
C1 2.193 -0.658 -0.352
N2 1.000 0.202 -0.383
C3 0.948 1.401 0.270
C4 -0.053 2.136 0.582
C5 -1.370 1.914 0.237
N6 -2.575 1.822 0.035
C7 -0.255 -0.614 -0.781
C8 -0.864 -1.326 0.206
N9 -2.256 -1.252 0.439
O10 -0.139 -2.227 0.976
H11 2.124 -1.503 0.281
H12 3.018 -0.041 -0.095
H13 2.325 -1.067 -1.416
H14 2.004 1.577 0.586
H15 0.223 3.019 1.008
H16 0.016 -1.245 -1.676
H17 -0.952 0.150 -1.233
H18 -2.658 -0.435 0.090
H19 -2.624 -1.775 1.137

Forces:
C1 -0.551 0.476 -2.596
N2 -1.644 -2.302 -0.438
C3 4.941 -4.789 -1.027
C4 -2.179 1.207 0.067
C5 -6.930 -0.120 -0.777
N6 5.500 0.271 0.750
C7 2.604 5.242 -5.263
C8 -1.182 -8.127 8.985
N9 5.261 0.961 -3.230
O10 -3.403 4.513 -3.909
H11 -0.407 -0.615 0.922
H12 0.850 0.330 0.140
H13 0.061 0.640 1.425
H14 -1.161 0.768 -0.090
H15 0.070 2.370 1.255
H16 0.001 0.391 1.167
H17 0.558 -0.796 0.465
H18 -1.245 1.212 -0.241
H19 -1.147 -1.634 2.394

[N-]=[N+]=C/C=C\CO

Energy above the relaxed shape: 3.609 eV

Positions:
N1 -1.684 -1.935 -2.810
N2 -1.092 -1.110 -1.898
C3 -0.624 -0.468 -1.171
C4 -0.333 -0.983 0.142
C5 0.160 -0.246 1.155
C6 0.453 1.222 1.046
O7 1.309 1.555 -0.047
H8 -0.378 0.525 -1.509
H9 -0.535 -2.034 0.303
H10 0.340 -0.731 2.103
H11 0.877 1.587 1.982
H12 -0.464 1.783 0.861
H13 2.068 0.970 -0.006

Forces:
N1 4.088 5.669 6.318
N2 -14.620 -19.943 -22.762
C3 9.557 13.303 14.559
C4 0.718 0.307 1.736
C5 -0.187 -0.159 -0.324
C6 0.107 0.164 -0.024
O7 -0.037 -0.087 0.042
H8 0.396 0.713 0.519
H9 -0.034 0.026 -0.154
H10 -0.006 -0.012 0.048
H11 0.001 0.000 0.010
H12 -0.006 -0.015 0.034
H13 0.023 0.033 -0.003

O=CC[C@H](Cc1ccc(C(F)(F)F)cc1)C(=O)O

Energy above the relaxed shape: 0.296 eV

Positions:
O1 -3.238 1.872 1.717
C2 -3.074 0.679 1.632
C3 -1.723 0.029 1.529
C4 -0.589 1.031 1.618
C5 0.786 0.383 1.369
C6 0.906 -0.172 -0.023
C7 0.895 -1.546 -0.255
C8 0.976 -2.052 -1.546
C9 1.066 -1.179 -2.622
C10 1.196 -1.717 -4.016
F11 0.595 -2.904 -4.150
F12 2.480 -1.891 -4.362
F13 0.660 -0.893 -4.922
C14 1.089 0.251 -2.476
C15 1.003 0.691 -1.115
C16 -0.568 1.666 2.988
O17 -0.987 1.157 3.995
O18 0.041 2.866 2.972
H19 -3.939 -0.006 1.619
H20 -1.686 -0.517 0.584
H21 -1.646 -0.716 2.326
H22 -0.741 1.828 0.891
H23 0.943 -0.413 2.100
H24 1.559 1.136 1.531
H25 0.824 -2.227 0.582
H26 0.964 -3.119 -1.716
H27 1.156 0.872 -3.248
H28 1.018 1.761 -0.953
H29 0.038 3.186 3.883

Forces:
O1 0.002 -0.009 -0.001
C2 -0.023 0.009 0.008
C3 0.017 0.003 0.027
C4 0.013 -0.011 0.028
C5 -0.001 0.056 -0.006
C6 0.028 -0.119 -0.308
C7 0.000 0.040 0.044
C8 0.012 0.311 -0.047
C9 0.075 1.599 -0.635
C10 -0.004 -0.170 0.080
F11 -0.008 -0.044 -0.051
F12 0.012 0.001 -0.020
F13 -0.002 0.010 -0.014
C14 -0.479 -4.402 5.563
C15 0.134 0.273 -1.754
C16 0.008 0.030 -0.027
O17 0.001 -0.004 0.010
O18 -0.011 -0.024 0.011
H19 0.005 0.000 -0.003
H20 -0.002 -0.011 -0.024
H21 -0.003 0.008 -0.011
H22 0.002 0.009 -0.006
H23 0.003 0.001 -0.014
H24 -0.011 -0.012 0.002
H25 -0.002 -0.007 0.007
H26 -0.001 0.023 -0.043
H27 0.250 2.404 -2.976
H28 -0.013 0.037 0.164
H29 -0.001 -0.001 -0.008

CC#C[C@H](C)OO

Energy above the relaxed shape: 0.206 eV

Positions:
C1 2.776 0.763 0.159
C2 1.344 0.481 0.114
C3 0.160 0.248 0.095
C4 -1.278 -0.042 0.053
C5 -1.659 -1.202 0.953
O6 -1.679 -0.445 -1.255
O7 -1.578 0.696 -2.107
H8 3.012 1.388 1.017
H9 3.349 -0.158 0.237
H10 3.093 1.288 -0.739
H11 -1.837 0.856 0.320
H12 -1.402 -0.966 1.983
H13 -2.729 -1.388 0.883
H14 -1.119 -2.097 0.655
H15 -0.548 0.589 -2.347

Forces:
C1 -0.030 0.002 0.001
C2 0.041 0.005 -0.006
C3 -0.020 0.027 -0.034
C4 -0.056 -0.087 -0.010
C5 0.013 -0.008 0.049
O6 -0.396 -0.382 0.467
O7 3.698 -0.286 -0.953
H8 0.006 0.001 0.007
H9 0.010 -0.011 0.001
H10 0.005 0.005 -0.011
H11 -0.017 0.006 -0.009
H12 0.000 -0.004 -0.012
H13 0.016 0.014 -0.005
H14 -0.002 -0.007 -0.001
H15 -3.269 0.724 0.518

C=C[C@H](O)CCC(=O)O

Energy above the relaxed shape: 2.438 eV

Positions:
C1 2.158 0.492 -2.010
C2 1.834 -0.220 -1.029
C3 0.810 0.075 -0.096
O4 1.326 0.151 1.243
C5 -0.230 -0.930 0.021
C6 -1.356 -0.653 1.080
C7 -2.156 0.453 0.652
O8 -2.214 1.071 -0.232
O9 -2.992 0.774 1.683
H10 1.657 1.402 -2.260
H11 3.036 0.260 -2.905
H12 2.439 -1.162 -0.840
H13 0.391 1.086 -0.297
H14 2.100 0.771 1.169
H15 0.260 -1.899 0.360
H16 -0.625 -1.085 -0.930
H17 -1.953 -1.567 1.192
H18 -0.772 -0.454 1.975
H19 -3.572 1.593 1.412

Forces:
C1 3.775 2.602 -7.191
C2 1.993 -5.127 2.307
C3 -1.183 2.680 2.551
O4 2.064 1.264 -0.045
C5 -0.866 -2.675 1.780
C6 3.212 -2.258 -1.276
C7 -1.858 -5.041 12.325
O8 0.575 7.670 -13.724
O9 -2.485 1.862 1.255
H10 -0.391 0.496 0.052
H11 -2.490 0.297 3.051
H12 -0.950 1.012 -0.076
H13 -0.034 -0.601 -0.312
H14 -1.129 -0.960 0.482
H15 -0.441 1.053 -0.573
H16 -0.984 -0.477 -1.641
H17 0.087 0.431 0.157
H18 -0.706 0.173 0.367
H19 1.812 -2.401 0.512

CS(=O)(=O)COC(=O)/C=C\c1ccco1

Energy above the relaxed shape: 5.328 eV

Positions:
C1 2.177 2.369 -0.306
S2 1.974 2.354 -2.038
O3 1.098 3.528 -2.314
O4 3.430 2.419 -2.677
C5 1.233 0.856 -2.540
O6 -0.086 0.653 -2.072
C7 -0.122 0.033 -1.013
O8 0.799 -0.521 -0.236
C9 -1.627 0.015 -0.734
C10 -2.170 -0.667 0.201
C11 -1.863 -1.495 1.418
C12 -0.583 -1.948 1.792
C13 -0.927 -2.754 2.912
C14 -2.277 -2.794 3.124
O15 -2.792 -1.872 2.011
H16 1.009 2.190 0.231
H17 2.749 1.394 -0.025
H18 2.612 3.274 0.028
H19 1.934 -0.018 -2.201
H20 1.310 0.975 -3.630
H21 -2.359 0.516 -1.445
H22 -3.449 -0.571 0.219
H23 0.329 -1.838 1.362
H24 -0.198 -3.117 3.625
H25 -3.024 -3.205 3.781

Forces:
C1 -3.047 -4.408 2.187
S2 4.421 5.637 -1.855
O3 1.145 -2.797 0.060
O4 -5.504 -1.054 2.166
C5 2.195 -2.049 -0.685
O6 3.262 3.120 -5.438
C7 -1.130 -5.083 8.809
O8 -3.608 3.055 -4.454
C9 1.891 1.236 -2.507
C10 -6.707 -1.964 4.392
C11 11.075 4.471 -8.611
C12 -4.272 -0.673 1.877
C13 0.186 -0.137 1.143
C14 0.113 1.989 -2.353
O15 -8.515 -5.720 8.412
H16 3.447 0.757 -1.646
H17 -0.762 1.935 -0.312
H18 0.421 0.769 0.002
H19 -1.326 1.625 -0.574
H20 -0.583 -0.284 0.246
H21 1.676 -0.487 0.769
H22 3.601 -0.263 -0.199
H23 2.049 0.614 -1.038
H24 -0.176 -0.496 -0.218
H25 0.147 0.203 -0.174